Conformers of CC[C@]12OCCC[C@H]1SCC[C@H]2C(F)F, calculated (isolated molecules, atoms numbered as in the SMILES, hydrogens last, from a machine-learned potential, ±0.4 kJ/mol)

{"conformer": "1", "shape": "C1-C2-C3-O4 -164°; C11-C12-C13-F14 -71°; C2 on C3 axial; C12 on C3 equatorial; S9 on C8 axial; C2 on C3 equatorial; O4 on C3 axial; C7 on C8 equatorial; C13 on C12 equatorial", "energy_above_the_lowest_kj_per_mol": 0.0}
{"conformer": "2", "shape": "C1-C2-C3-O4 -180°; C11-C12-C13-F14 -43°", "energy_above_the_lowest_kj_per_mol": 5.6}
{"conformer": "3", "shape": "C1-C2-C3-O4 -26°; C11-C12-C13-F14 -157°; C2 on C3 axial; C12 on C3 equatorial; S9 on C8 axial; C2 on C3 equatorial; O4 on C3 axial; C7 on C8 equatorial; C13 on C12 equatorial", "energy_above_the_lowest_kj_per_mol": 9.3}
{"conformer": "4", "shape": "C1-C2-C3-O4 -62°; C11-C12-C13-F14 -65°", "energy_above_the_lowest_kj_per_mol": 11.7}
{"conformer": "5", "shape": "C1-C2-C3-O4 -34°; C11-C12-C13-F14 -58°", "energy_above_the_lowest_kj_per_mol": 12.5}